Conformers (calculated, isolated molecules, atoms numbered as in the SMILES, hydrogens last, ±0.1 kcal/mol):

**CNc1cc(CNc2nnc3c(n2)NCCC3)nc(C(=O)OC)n1**

conformer	shape	relative energy (kcal/mol)
1	C1-N2-C3-C4 -173°; C4-C5-C6-N7 106°; C5-C6-N7-C8 -71°; C6-N7-C8-N9 -17°; N18-C19-C20-O21 -149°	0.00
2	C1-N2-C3-C4 -172°; C4-C5-C6-N7 107°; C5-C6-N7-C8 -71°; C6-N7-C8-N9 -17°; N18-C19-C20-O21 28°	0.11
3	C1-N2-C3-C4 -174°; C4-C5-C6-N7 -3°; C5-C6-N7-C8 -84°; C6-N7-C8-N9 -173°; N18-C19-C20-O21 -172°	0.80
4	C1-N2-C3-C4 170°; C4-C5-C6-N7 10°; C5-C6-N7-C8 -84°; C6-N7-C8-N9 3°; N18-C19-C20-O21 24°	1.51
5	C1-N2-C3-C4 -173°; C4-C5-C6-N7 150°; C5-C6-N7-C8 -177°; C6-N7-C8-N9 -168°; N18-C19-C20-O21 -2°	2.67

**C=CC/C=C\C(=O)OCC(N)=O**

conformer	shape	relative energy (kcal/mol)
1	C1-C2-C3-C4 -113°; C2-C3-C4-C5 -94°; C4-C5-C6-O7 10°; C5-C6-O8-C9 -179°; C6-O8-C9-C10 -180°	0.00
2	C1-C2-C3-C4 -112°; C2-C3-C4-C5 -93°; C4-C5-C6-O7 13°; C5-C6-O8-C9 -179°; C6-O8-C9-C10 -90°	0.37
3	C1-C2-C3-C4 120°; C2-C3-C4-C5 -129°; C4-C5-C6-O7 -7°; C5-C6-O8-C9 -180°; C6-O8-C9-C10 180°	0.46
4	C1-C2-C3-C4 6°; C2-C3-C4-C5 -90°; C4-C5-C6-O7 173°; C5-C6-O8-C9 178°; C6-O8-C9-C10 -97°	0.55
5	C1-C2-C3-C4 114°; C2-C3-C4-C5 -97°; C4-C5-C6-O7 -4°; C5-C6-O8-C9 180°; C6-O8-C9-C10 84°	0.79

**COC(=O)C(=O)CCC(=O)c1ccc(C)cc1**

conformer	shape	relative energy (kcal/mol)
1	C1-O2-C3-O4 1°; O2-C3-C5-O6 -18°; C3-C5-C7-C8 -134°; C5-C7-C8-C9 61°; C7-C8-C9-O10 -7°	0.00
2	C1-O2-C3-O4 1°; O2-C3-C5-O6 -15°; C3-C5-C7-C8 -147°; C5-C7-C8-C9 63°; C7-C8-C9-O10 -3°	0.04
3	C1-O2-C3-O4 2°; O2-C3-C5-O6 -28°; C3-C5-C7-C8 -35°; C5-C7-C8-C9 -47°; C7-C8-C9-O10 11°	1.05
4	C1-O2-C3-O4 0°; O2-C3-C5-O6 0°; C3-C5-C7-C8 -180°; C5-C7-C8-C9 -180°; C7-C8-C9-O10 0°	1.14
5	C1-O2-C3-O4 0°; O2-C3-C5-O6 179°; C3-C5-C7-C8 -179°; C5-C7-C8-C9 -180°; C7-C8-C9-O10 1°	2.17

**CNNc1cnnnc1C(F)F**

conformer	shape	relative energy (kcal/mol)
1	C1-N2-N3-C4 -100°; N2-N3-C4-C5 -18°; N8-C9-C10-F11 126°	0.00
2	C1-N2-N3-C4 134°; N2-N3-C4-C5 -10°; N8-C9-C10-F11 -118°	0.59
3	C1-N2-N3-C4 -82°; N2-N3-C4-C5 8°; N8-C9-C10-F11 -127°	1.84

**C[C@H](C[C@H]1CO1)OC(=O)CC1CCC1**

conformer	shape	relative energy (kcal/mol)
1	C1-C2-C3-C4 68°; C2-C3-C4-C5 -151°; C1-C2-O7-C8 -156°; C2-O7-C8-O9 0°; O7-C8-C10-C11 177°	0.00
2	C1-C2-C3-C4 68°; C2-C3-C4-C5 -151°; C1-C2-O7-C8 -157°; C2-O7-C8-O9 0°; O7-C8-C10-C11 -177°	0.04
3	C1-C2-C3-C4 69°; C2-C3-C4-C5 -148°; C1-C2-O7-C8 -157°; C2-O7-C8-O9 2°; O7-C8-C10-C11 75°	0.14
4	C1-C2-C3-C4 66°; C2-C3-C4-C5 -152°; C1-C2-O7-C8 -83°; C2-O7-C8-O9 -1°; O7-C8-C10-C11 -173°	0.41
5	C1-C2-C3-C4 175°; C2-C3-C4-C5 -144°; C1-C2-O7-C8 -81°; C2-O7-C8-O9 0°; O7-C8-C10-C11 -1°	0.75

**C[C@H](C[C@@H]1CO1)OC(=O)CC1CCC1**

conformer	shape	relative energy (kcal/mol)
1	C1-C2-C3-C4 -178°; C2-C3-C4-C5 150°; C1-C2-O7-C8 -146°; C2-O7-C8-O9 7°; O7-C8-C10-C11 -171°	0.00
2	C1-C2-C3-C4 -56°; C2-C3-C4-C5 153°; C1-C2-O7-C8 -156°; C2-O7-C8-O9 -1°; O7-C8-C10-C11 175°	0.43
3	C1-C2-C3-C4 -57°; C2-C3-C4-C5 152°; C1-C2-O7-C8 -156°; C2-O7-C8-O9 -1°; O7-C8-C10-C11 -175°	0.48
4	C1-C2-C3-C4 -57°; C2-C3-C4-C5 153°; C1-C2-O7-C8 -83°; C2-O7-C8-O9 -1°; O7-C8-C10-C11 -177°	0.61
5	C1-C2-C3-C4 -57°; C2-C3-C4-C5 151°; C1-C2-O7-C8 -156°; C2-O7-C8-O9 0°; O7-C8-C10-C11 6°	1.03